Computed positions (Å), displacements from the relaxed shape (Å), forces (eV/Å, ±0.009) and work on the way back, half of force times distance (eV), distorted molecules. Atoms in the order of the SMILES, hydrogens last

## N/C=C\CCO

atom  x (Å)   y (Å)   z (Å)   dx (Å)  dy (Å)  dz (Å)  Fx (eV/Å)  Fy (eV/Å)  Fz (eV/Å)  work (eV)
N1    -1.976  0.347   -0.478  0.000   0.000   0.000   -0.054     -0.007     0.016      0.000
C2    -1.464  -0.633  0.368   0.000   0.000   0.000   -0.014     0.015      -0.005     0.000
C3    -0.206  -1.098  0.348   0.000   0.000   0.000   -0.028     0.040      0.020      0.000
C4    0.855   -0.587  -0.582  0.000   0.000   0.000   -2.249     2.550      0.727      0.000
C5    1.633   0.583   0.009   0.000   0.000   0.000   -0.068     0.068      -0.014     0.000
O6    0.772   1.656   0.365   0.000   0.000   0.000   0.022      0.013      0.020      0.000
H7    -2.833  0.767   -0.163  0.000   0.000   0.000   0.036      -0.009     -0.008     0.000
H8    -1.309  1.037   -0.784  0.000   0.000   0.000   0.018      0.009      0.002      0.000
H9    -2.190  -1.075  1.037   0.000   0.000   0.000   -0.010     -0.007     0.001      0.000
H10   0.043   -1.893  1.036   0.000   0.000   0.000   0.007      0.000      -0.004     0.000
H11   0.401   -0.264  -1.523  0.000   0.000   0.000   -0.032     0.045      0.038      0.000
H12   1.500   -1.324  -0.805  -0.056  0.063   0.020   2.370      -2.711     -0.805     0.160
H13   2.330   0.987   -0.723  0.000   0.000   0.000   0.001      -0.005     0.009      0.000
H14   2.208   0.252   0.879   0.000   0.000   0.000   0.000      -0.003     0.008      0.000
H15   0.177   1.311   1.038   0.000   0.000   0.000   0.000      0.005      -0.005     0.000

Sum of the work: 0.160 eV. Energy above the relaxed shape: 0.148 eV

## C=CCCC(=O)OCCC#N

atom  x (Å)   y (Å)   z (Å)   dx (Å)  dy (Å)  dz (Å)  Fx (eV/Å)  Fy (eV/Å)  Fz (eV/Å)  work (eV)
C1    0.378   -0.401  2.399   0.012   -0.010  0.016   -3.329     -0.794     2.107      -0.001
C2    1.321   0.058   1.687   -0.060  -0.098  -0.027  3.124      6.070      1.554      0.412
C3    1.914   -0.419  0.512   -0.086  0.023   0.022   3.243      -3.612     -1.874     0.202
C4    1.921   0.503   -0.678  -0.036  -0.019  0.027   1.243      0.236      -0.019     0.025
C5    0.563   0.881   -1.017  0.018   -0.028  0.021   -2.076     2.837      -0.963     0.069
O6    0.082   2.014   -0.942  0.023   0.013   -0.042  0.722      -1.473     0.263      0.007
O7    -0.130  -0.135  -1.516  0.020   0.020   -0.012  -1.206     -1.157     -0.265     0.022
C8    -1.552  0.097   -1.785  -0.022  0.003   -0.011  1.104      -0.220     -1.550     0.004
C9    -2.328  0.074   -0.522  0.019   0.009   -0.031  -1.095     0.112      1.355      0.031
C10   -2.319  -1.238  0.172   -0.015  0.010   0.020   0.369      -0.925     -0.074     0.008
N11   -2.279  -2.319  0.617   -0.018  -0.026  -0.028  -0.111     1.422      -0.430     0.011
H12   -0.114  -1.242  2.017   -0.040  0.087   -0.056  -0.830     -1.476     -0.057     0.046
H13   -0.081  0.096   3.258   -0.038  0.012   -0.005  0.533      -0.201     -0.299     0.011
H14   1.774   1.081   2.059   -0.017  -0.023  0.008   -0.684     -1.839     -0.727     -0.024
H15   1.494   -1.410  0.231   0.003   -0.039  -0.003  -0.011     0.576      0.018      0.011
H16   3.029   -0.682  0.718   -0.018  0.000   0.036   -1.633     0.499      -0.213     -0.011
H17   2.378   0.005   -1.546  -0.028  -0.042  0.031   -0.087     0.142      0.346      -0.004
H18   2.473   1.417   -0.443  -0.025  -0.021  0.038   -0.068     -0.143     -0.120     0.000
H19   -1.617  1.044   -2.330  0.024   -0.021  -0.080  -0.215     -0.023     0.502      0.022
H20   -1.892  -0.686  -2.496  -0.056  0.010   -0.044  0.566      0.245      0.650      0.029
H21   -1.964  0.855   0.152   0.003   0.042   -0.051  0.087      -0.209     0.011      0.005
H22   -3.389  0.320   -0.690  -0.003  0.010   0.026   0.352      -0.062     -0.213     0.004

Sum of the work: 0.878 eV. Energy above the relaxed shape: 0.881 eV

## O=C(C[SiH3])/N=C\CCl

atom  x (Å)   y (Å)   z (Å)   dx (Å)  dy (Å)  dz (Å)  Fx (eV/Å)  Fy (eV/Å)  Fz (eV/Å)  work (eV)
O1    -0.807  -0.861  1.760   0.077   -0.019  -0.062  -0.272     0.997      0.183      0.026
C2    -1.083  -0.134  0.812   -0.023  0.031   -0.023  1.372      -1.192     1.088      0.047
C3    -0.981  1.357   0.775   0.009   0.029   -0.038  -0.457     -0.361     2.609      0.057
Si4   0.686   1.925   0.203   0.000   -0.014  0.004   1.085      0.886      -0.162     0.007
N5    -1.431  -0.735  -0.366  -0.030  0.001   0.046   1.377      -1.927     -3.490     0.102
C6    -0.579  -1.508  -1.035  0.006   -0.002  -0.029  -1.771     1.283      1.117      0.023
C7    0.842   -1.866  -0.581  0.049   0.011   -0.039  -1.256     -0.140     0.726      0.046
Cl8   1.927   -1.738  -1.950  -0.003  -0.007  -0.041  0.415      0.109      -0.310     -0.005
H9    -1.758  1.725   0.128   0.000   -0.003  -0.022  -0.294     0.453      -0.089     0.000
H10   -1.100  1.695   1.887   0.046   -0.003  0.062   0.029      -0.307     -2.055     0.063
H11   0.683   3.442   0.223   0.000   0.030   0.030   -0.025     -0.725     -0.087     0.012
H12   1.788   1.481   1.139   0.042   0.039   0.045   -0.551     0.028      -0.393     0.020
H13   0.972   1.436   -1.184  0.043   0.005   -0.020  -0.088     0.099      0.404      0.006
H14   -0.943  -1.970  -2.004  -0.043  -0.016  -0.059  0.473      0.580      1.307      0.053
H15   0.818   -2.924  -0.258  0.008   -0.008  -0.038  0.099      0.549      -0.136     -0.001
H16   1.178   -1.253  0.281   0.028   -0.003  0.013   -0.135     -0.332     -0.712     0.006

Sum of the work: 0.459 eV. Energy above the relaxed shape: 0.469 eV